## Geometry, computed (isolated molecules, Å, at the energy minimum)

### Nc1cc(C(=O)O)ccn1, C6H6N2O2

16
C6H6N2O2
C 0.2182 1.8693 -0.5453
O -0.4779 0.0463 3.1043
H 0.3895 -0.3181 -3.5798
O -0.4250 -1.9878 2.1694
C 0.2742 -0.1687 -1.5809
C -0.0107 1.3144 0.7020
H -0.0118 -1.9126 -0.3147
C -0.0998 -0.0766 0.7771
H -0.1189 1.9323 1.5785
H -0.6301 -0.5134 3.8759
C -0.3466 -0.7915 2.0586
N 0.3545 1.1595 -1.6699
N 0.4784 -0.8731 -2.7463
C 0.0460 -0.8350 -0.3685
H 0.2915 2.9426 -0.6598
H 0.0685 -1.7876 -2.8006

Rotational constants (GHz): 2.848, 0.948, 0.712

### Nc1cc(C2CC2)ccn1, C8H10N2

20
C8H10N2
H 1.4138 -3.7435 0.1949
C 0.0586 2.0849 -1.4996
H 1.4087 -0.2370 -0.6692
C -0.5108 0.2132 0.2083
C -1.5535 -0.3430 0.9562
C 0.5547 -1.9386 0.3281
H 1.5846 1.9963 0.1077
H -2.2593 -2.1230 1.9176
H -1.4929 2.1322 0.0690
N -0.4401 -2.4723 1.0369
C 0.5627 -0.6071 -0.1043
H 0.5605 1.3305 -2.0869
H 0.5680 3.5097 0.1248
C -1.4649 -1.6692 1.3391
C 0.6704 2.4845 -0.1954
N 1.6327 -2.7689 0.0758
H -0.4626 2.8371 -2.0710
H 2.1597 -2.5674 -0.7552
H -2.4140 0.2496 1.2317
C -0.5762 1.6319 -0.2084

Rotational constants (GHz): 2.653, 0.948, 0.740